Calculated bond dissociation enthalpies (isolated molecules, 298.15 K, ±1.9 kJ/mol)

CCCOC(=O)CCN:

bond	radicals formed	bond dissociation enthalpy (kJ/mol)
C-C	[CH2]C(=O)OCCC + [CH2]N	336
C-N	[CH2]CC(=O)OCCC + amino radical ([NH2])	364
C-C	ethyl radical ([CH2]C) + [CH2]OC(=O)CCN	373
C-O	[CH2]CC + NCCC([O])=O	378
C-C	methyl radical ([CH3]) + [CH2]COC(=O)CCN	380
C-H	CCCOC(=O)C[CH]N + hydrogen atom ([H])	386
C-C	CCCO[C]=O + [CH2]CN	397
C-H	CCCOC(=O)[CH]CN + hydrogen atom ([H])	400
C-H	CC[CH]OC(=O)CCN + hydrogen atom ([H])	411
C-H	C[CH]COC(=O)CCN + hydrogen atom ([H])	418
C-O	CCC[O] + NCC[C]=O	421
N-H	CCCOC(=O)CC[NH] + hydrogen atom ([H])	425
C-H	[CH2]CCOC(=O)CCN + hydrogen atom ([H])	426

CCCOC(=O)CF:

bond	radicals formed	bond dissociation enthalpy (kJ/mol)
C-C	ethyl radical ([CH2]C) + [CH2]OC(=O)CF	376
C-C	CCCO[C]=O + [CH2]F	379
C-C	methyl radical ([CH3]) + [CH2]COC(=O)CF	380
C-O	[CH2]CC + [O]C(=O)CF	384
C-H	CCCOC(=O)[CH]F + hydrogen atom ([H])	391
C-H	CC[CH]OC(=O)CF + hydrogen atom ([H])	413
C-H	C[CH]COC(=O)CF + hydrogen atom ([H])	416
C-O	CCC[O] + O=[C]CF	417
C-H	[CH2]CCOC(=O)CF + hydrogen atom ([H])	426
C-F	[CH2]C(=O)OCCC + fluorine atom ([F])	437

CCCOC(=O)CO:

bond	radicals formed	bond dissociation enthalpy (kJ/mol)
C-H	CCCOC(=O)[CH]O + hydrogen atom ([H])	355
C-C	ethyl radical ([CH2]C) + [CH2]OC(=O)CO	377
C-C	CCCO[C]=O + [CH2]O	380
C-C	methyl radical ([CH3]) + [CH2]COC(=O)CO	380
C-O	[CH2]C(=O)OCCC + hydroxyl radical ([OH])	382
C-O	[CH2]CC + [O]C(=O)CO	390
C-H	CC[CH]OC(=O)CO + hydrogen atom ([H])	413
C-H	C[CH]COC(=O)CO + hydrogen atom ([H])	416
C-O	CCC[O] + O=[C]CO	426
C-H	[CH2]CCOC(=O)CO + hydrogen atom ([H])	426
O-H	CCCOC(=O)C[O] + hydrogen atom ([H])	459

CCCOC(=O)CS:

bond	radicals formed	bond dissociation enthalpy (kJ/mol)
C-S	[CH2]C(=O)OCCC + sulfanyl radical ([SH])	290
C-H	CCCOC(=O)[CH]S + hydrogen atom ([H])	352
C-C	CCCO[C]=O + [CH2]S	356
S-H	CCCOC(=O)C[S] + hydrogen atom ([H])	366
C-C	ethyl radical ([CH2]C) + [CH2]OC(=O)CS	375
C-O	[CH2]CC + [O]C(=O)CS	377
C-C	methyl radical ([CH3]) + [CH2]COC(=O)CS	380
C-H	CC[CH]OC(=O)CS + hydrogen atom ([H])	413
C-H	C[CH]COC(=O)CS + hydrogen atom ([H])	415
C-O	CCC[O] + O=[C]CS	415
C-H	[CH2]CCOC(=O)CS + hydrogen atom ([H])	426